Conformers, computed (isolated molecules, atoms numbered as in the SMILES, hydrogens last, ±0.1 kcal/mol)

**O=C(O)[C@@H]1CC[C@@H](c2ccc([N+](=O)[O-])cc2)CC1**

conformer: shape | energy above the lowest (kcal/mol)
1: O1-C2-O3-H19 -1°; O1-C2-C4-C5 106°; C6-C7-C8-C9 -118°; C10-C11-N12-O13 0°; C2 on C4 equatorial; C8 on C7 equatorial | 0.00
2: O1-C2-O3-H19 0°; O1-C2-C4-C5 -130°; C6-C7-C8-C9 -118°; C10-C11-N12-O13 0°; C2 on C4 equatorial; C8 on C7 equatorial | 0.72
3: O1-C2-O3-H19 0°; O1-C2-C4-C5 114°; C6-C7-C8-C9 64°; C10-C11-N12-O13 2° | 5.62
4: O1-C2-O3-H19 0°; O1-C2-C4-C5 116°; C6-C7-C8-C9 -108°; C10-C11-N12-O13 -178° | 5.68
5: O1-C2-O3-H19 -1°; O1-C2-C4-C5 114°; C6-C7-C8-C9 79°; C10-C11-N12-O13 180° | 6.25

**CC(=O)C(C)(C)CS(C)(=O)=O**

1: C1-C2-C4-C5 97°; C2-C4-C7-S8 58°; C4-C7-S8-C9 -113° | 0.00
2: C1-C2-C4-C5 14°; C2-C4-C7-S8 -73°; C4-C7-S8-C9 152° | 0.45
3: C1-C2-C4-C5 45°; C2-C4-C7-S8 -170°; C4-C7-S8-C9 -170° | 2.07
4: C1-C2-C4-C5 32°; C2-C4-C7-S8 -74°; C4-C7-S8-C9 68° | 2.19
5: C1-C2-C4-C5 108°; C2-C4-C7-S8 68°; C4-C7-S8-C9 93° | 2.39

**Oc1ccc2c(c1)CC[C@H](/N=N/c1cccc3n[nH]cc13)CO2**

1: H24-O1-C2-C3 0°; C9-C10-N11-N12 115°; N11-N12-C13-C14 176° | 0.00
2: H24-O1-C2-C3 0°; C9-C10-N11-N12 113°; N11-N12-C13-C14 16° | 2.86
3: H24-O1-C2-C3 180°; C9-C10-N11-N12 112°; N11-N12-C13-C14 -9° | 3.03
4: H24-O1-C2-C3 1°; C9-C10-N11-N12 -111°; N11-N12-C13-C14 15° | 3.77
5: H24-O1-C2-C3 -180°; C9-C10-N11-N12 -111°; N11-N12-C13-C14 14° | 3.85

**N#CCCBCO**

1: C2-C3-C4-B5 66°; C3-C4-B5-C6 -149°; C4-B5-C6-O7 -168°; B5-C6-O7-H15 -175° | 0.00
2: C2-C3-C4-B5 -175°; C3-C4-B5-C6 -155°; C4-B5-C6-O7 -169°; B5-C6-O7-H15 -179° | 0.10
3: C2-C3-C4-B5 63°; C3-C4-B5-C6 -149°; C4-B5-C6-O7 -167°; B5-C6-O7-H15 -24° | 0.16
4: C2-C3-C4-B5 -178°; C3-C4-B5-C6 2°; C4-B5-C6-O7 179°; B5-C6-O7-H15 4° | 0.18

**CCNS(=O)(=O)c1cccc(C(=O)O)c1**

1: C1-C2-N3-S4 -169°; C2-N3-S4-O5 51°; N3-S4-C7-C8 -89°; C10-C11-C12-O13 1°; C11-C12-O14-H25 180° | 0.00
2: C1-C2-N3-S4 172°; C2-N3-S4-O5 -52°; N3-S4-C7-C8 -99°; C10-C11-C12-O13 177°; C11-C12-O14-H25 180° | 0.26
3: C1-C2-N3-S4 177°; C2-N3-S4-O5 161°; N3-S4-C7-C8 -77°; C10-C11-C12-O13 1°; C11-C12-O14-H25 180° | 0.82
4: C1-C2-N3-S4 -175°; C2-N3-S4-O5 -29°; N3-S4-C7-C8 -112°; C10-C11-C12-O13 2°; C11-C12-O14-H25 180° | 0.84
5: C1-C2-N3-S4 -85°; C2-N3-S4-O5 158°; N3-S4-C7-C8 -77°; C10-C11-C12-O13 1°; C11-C12-O14-H25 180° | 0.86

**O=C(Nc1nccc2snnc12)c1ccccc1**

1: O1-C2-N3-C4 4°; C2-N3-C4-N5 131°; O1-C2-C13-C14 160° | 0.00
2: O1-C2-N3-C4 -2°; C2-N3-C4-N5 -14°; O1-C2-C13-C14 158° | 0.34
3: O1-C2-N3-C4 147°; C2-N3-C4-N5 -1°; O1-C2-C13-C14 -33° | 0.59
4: O1-C2-N3-C4 -163°; C2-N3-C4-N5 -148°; O1-C2-C13-C14 -140° | 1.51